Computed tautomeric equilibria (gas phase, 298.15 K, ±1.5 kJ/mol)

| tautomer A | tautomer B | ΔH (A to B) (kJ/mol) | ΔG (A to B) (kJ/mol) | B at equilibrium (%) |
| --- | --- | --- | --- | --- |
| CS(=O)(=O)CC=NO | CS(=O)(=O)CCN=O | 65 | 63 | <1 |
| CC(C)(C)CCC=O | CC(C)(C)CC=CO | 31 | 33 | <1 |
| C#CC1COC(=O)C1S | C#CC1COC(O)=C1S | 78 | 78 | <1 |
| C#CC1COC(=O)C1S | C#CC1COC(O)C1=S | 106 | 107 | <1 |
| C#CC1COC(=O)C1S | C#CC1=C(S)C(O)OC1 | 71 | 68 | <1 |
| C=CCC(=O)OOC | C=CC=C(O)OOC | 70 | 70 | <1 |
| CNc1ccccc1S | CNC1=CC=CCC1=S | 93 | 90 | <1 |
| CC(=O)c1csc(S)n1 | CC(=O)c1csc(=S)[nH]1 | -15 | -13 | >99 |
| CC(=O)c1csc(S)n1 | C=C(O)c1csc(=S)[nH]1 | 41 | 45 | <1 |
| CC(=O)c1csc(S)n1 | C=C(O)c1csc(S)n1 | 45 | 48 | <1 |
| O=C1CCC1S | OC1CCC1=S | 46 | 51 | <1 |
| O=C1CCC1S | OC1CC=C1S | 66 | 68 | <1 |
| O=C1CCC1S | OC1=CCC1S | 54 | 58 | <1 |
| O=C1CCC1S | OC1=C(S)CC1 | 42 | 45 | <1 |
| CC(=O)ON=C[SiH3] | C=C(O)ON=C[SiH3] | 93 | 93 | <1 |